Reaction energies, calculated (gas phase, 298.15 K, from a machine-learned potential, ±3 kJ/mol):

reaction                                                                                 type                                             reaction enthalpy (kJ/mol)  Gibbs energy of reaction (kJ/mol)  log10 K
C#Cc1ccsc1 + C ⇌ C#C + Cc1ccsc1                                                          exchange of groups with methane                  32.8                        31.2                               -5.5
C#Cc1ccsc1 + ClCl ⇌ C#Cc1cscc1Cl + Cl                                                    chlorination of the aromatic ring                -112.4                      -110.7                             19.4
C#Cc1ccsc1 + O[N+](=O)[O-] ⇌ C#Cc1csc([N+](=O)[O-])c1 + O                                nitration of the aromatic ring with nitric acid  -106.1                      -100.8                             17.7
C#Cc1ccsc1 + ClCl ⇌ C#Cc1csc(Cl)c1 + Cl                                                  chlorination of the aromatic ring                -104.0                      -102.4                             17.9
C#Cc1ccsc1 + [H][H] ⇌ C=Cc1ccsc1                                                         hydrogenation of the C#C bond to C=C             -173.4                      -136.7                             24.0
C#Cc1ccsc1 + O[N+](=O)[O-] ⇌ C#Cc1cscc1[N+](=O)[O-] + O                                  nitration of the aromatic ring with nitric acid  -104.6                      -99.0                              17.3
CCC1CCN(CC)CC1 + C ⇌ CC + CCN1CCC(C)CC1                                                  exchange of groups with methane                  9.1                         6.0                                -1.0
CCC1CCN(CC)CC1 + ClCl ⇌ CCC1CCN(CC)C(Cl)C1 + Cl                                          chlorination of a saturated carbon               -155.9                      -153.0                             26.8
CCC1CCN(CC)CC1 + ClCl ⇌ CCN1CCC(CCCl)CC1 + Cl                                            chlorination of a saturated carbon               -122.4                      -119.0                             20.9
CCC1CCN(CC)CC1 + C ⇌ CC + CCC1CCN(C)CC1                                                  exchange of groups with methane                  13.8                        10.9                               -1.9
CC(C)c1c[nH]c(Cc2ccccc2)n1 + ClCl ⇌ CC(C)c1nc(Cc2ccccc2)[nH]c1Cl + Cl                    chlorination of the aromatic ring                -112.6                      -110.4                             19.3
CC(C)c1c[nH]c(Cc2ccccc2)n1 + O[N+](=O)[O-] ⇌ CC(C)c1c[nH]c(Cc2ccccc2[N+](=O)[O-])n1 + O  nitration of the aromatic ring with nitric acid  -127.4                      -118.5                             20.8
CC(C)c1c[nH]c(Cc2ccccc2)n1 + O[N+](=O)[O-] ⇌ CC(C)c1nc(Cc2ccccc2)[nH]c1[N+](=O)[O-] + O  nitration of the aromatic ring with nitric acid  -127.0                      -119.6                             20.9
CC(C)c1c[nH]c(Cc2ccccc2)n1 + ClCl ⇌ CC(C)(Cl)c1c[nH]c(Cc2ccccc2)n1 + Cl                  chlorination of a saturated carbon               -138.7                      -134.1                             23.5
CC(C)c1c[nH]c(Cc2ccccc2)n1 + C ⇌ CC + CCc1c[nH]c(Cc2ccccc2)n1                            exchange of groups with methane                  18.2                        12.9                               -2.3
CC(C)c1c[nH]c(Cc2ccccc2)n1 + ClCl ⇌ CC(CCl)c1c[nH]c(Cc2ccccc2)n1 + Cl                    chlorination of a saturated carbon               -123.8                      -120.7                             21.2
CC(C)c1c[nH]c(Cc2ccccc2)n1 + C ⇌ CCC + Cc1c[nH]c(Cc2ccccc2)n1                            exchange of groups with methane                  18.1                        8.7                                -1.5
CC(C)c1c[nH]c(Cc2ccccc2)n1 + ClCl ⇌ CC(C)c1c[nH]c(Cc2ccc(Cl)cc2)n1 + Cl                  chlorination of the aromatic ring                -121.7                      -119.0                             20.8